# Bond lengths and angles (computed, isolated molecules, atoms numbered as in the SMILES, hydrogens last)

## COC/C=N\O

bond: length (Å)
C1-O2: 1.409
O2-C3: 1.407
C3-C4: 1.492
C4=N5: 1.273
N5-O6: 1.407
C1-H7: 1.085
C1-H8: 1.094
C1-H9: 1.094
C3-H10: 1.097
C3-H11: 1.097
C4-H12: 1.081
O6-H13: 0.959

angle: value (degrees)
C1-O2-C3: 111.2
O2-C3-C4: 107.7
C3-C4-N5: 125.3
C4-N5-O6: 110.0

## CP(C)/C=N/O

bond: length (Å)
C1-P2: 1.829
P2-C3: 1.839
P2-C4: 1.815
C4=N5: 1.275
N5-O6: 1.407
C1-H7: 1.089
C1-H8: 1.090
C1-H9: 1.088
C3-H10: 1.089
C3-H11: 1.089
C3-H12: 1.089
C4-H13: 1.090
O6-H14: 0.960

angle: value (degrees)
C1-P2-C3: 100.5
C1-P2-C4: 100.2
C3-P2-C4: 98.2
P2-C4-N5: 121.0
C4-N5-O6: 110.7

## CP(C)/C=N\O

bond: length (Å)
C1-P2: 1.838
P2-C3: 1.838
P2-C4: 1.825
C4=N5: 1.278
N5-O6: 1.405
C1-H7: 1.086
C1-H8: 1.090
C1-H9: 1.089
C3-H10: 1.089
C3-H11: 1.089
C3-H12: 1.090
C4-H13: 1.085
O6-H14: 0.960

angle: value (degrees)
C1-P2-C3: 99.6
C1-P2-C4: 100.9
C3-P2-C4: 97.1
P2-C4-N5: 127.1
C4-N5-O6: 110.8

## N#CC/C=N/O

bond: length (Å)
N1#C2: 1.155
C2-C3: 1.465
C3-C4: 1.498
C4=N5: 1.272
N5-O6: 1.394
C3-H7: 1.088
C3-H8: 1.091
C4-H9: 1.086
O6-H10: 0.960

angle: value (degrees)
N1-C2-C3: 179.3
C2-C3-C4: 111.6
C3-C4-N5: 117.8
C4-N5-O6: 110.8

## N#CC/C=N\O

bond: length (Å)
N1#C2: 1.155
C2-C3: 1.460
C3-C4: 1.503
C4=N5: 1.274
N5-O6: 1.399
C3-H7: 1.090
C3-H8: 1.090
C4-H9: 1.080
O6-H10: 0.960

angle: value (degrees)
N1-C2-C3: 179.0
C2-C3-C4: 112.0
C3-C4-N5: 123.6
C4-N5-O6: 110.4